Calculated enthalpies of isomers (gas phase, 298.15 K)

**C10H13NO (±0.01 eV)**

| isomer | enthalpy above the lowest of these (eV) |
| --- | --- |
| OC/C=N/CCc1ccccc1 | 0.000 |
| OC/C=N\CCc1ccccc1 | 0.221 |

**C4H8N2Si (±0.014 eV)**

| isomer | enthalpy above the lowest of these (eV) |
| --- | --- |
| N#CCC(=N)C[SiH3] | 0.000 |
| N#CC[C@H]1C[N@]1[SiH3] | 0.380 |
| N#CCC/N=C/[SiH3] | 0.528 |

**C12H23N2O4PS (±0.013 eV)**

| isomer | enthalpy above the lowest of these (eV) |
| --- | --- |
| CCOC(=O)N(C(=O)CN(C)C)[C@H]1C[C@@H](P(C)C)OS1 | 0.000 |
| CCOC(=O)N(C(=O)CN(C)C)[C@H]1C[C@H](P(C)C)OS1 | 0.044 |

**C7H11NO3 (±0.02 eV)**

| isomer | enthalpy above the lowest of these (eV) |
| --- | --- |
| CCCOC(=O)OCCC#N | 0.000 |
| CC(=O)OCN(C)/C=C/C=O | 0.539 |
| CN(C)[C@H]1C[C@@H](C=O)OC1=O | 0.709 |

**C6H9BrN2 (±0.008 eV)**

| isomer | enthalpy above the lowest of these (eV) |
| --- | --- |
| [N-]=[N+]=C[C@H]1CCC[C@@H]1Br | 0.000 |
| [N-]=[N+]=C[C@H]1CCC[C@H]1Br | 0.019 |

**C9H15NO3 (±0.01 eV)**

| isomer | enthalpy above the lowest of these (eV) |
| --- | --- |
| C=CCC/N=C(\CC(=O)OC)OC | 0.000 |
| C=CCC/N=C(/CC(=O)OC)OC | 0.186 |

**C8H11NO2 (±0.02 eV)**

| isomer | enthalpy above the lowest of these (eV) |
| --- | --- |
| NC(=O)CCCc1ccco1 | 0.000 |
| CC(=O)O[C@H](CC#N)C1CC1 | 0.715 |
| COC(=O)C[C@H](C#N)C1CC1 | 0.940 |
| CC(=O)O[C@H](C#N)CC1CC1 | 0.955 |
| C/N=C(/CO)Cc1ccco1 | 1.374 |
| C#CCN(C(=O)O)C1CCC1 | 2.021 |
| C=C[C@H](OC)O/C=C\CC#N | 2.247 |
| C#CCC/C(CC(C)=O)=N\O | 3.264 |

**C7H10ClN (±0.008 eV)**

| isomer | enthalpy above the lowest of these (eV) |
| --- | --- |
| N#C[C@H]1CC[C@H](CCl)C1 | 0.000 |
| N#C[C@H]1CC[C@@H](CCl)C1 | 0.025 |